Calculated geometry and vibrations of CC(=O)CCSC(=O)CP(C)C, C8H15O2PS (isolated molecules, Å, at the energy minimum)

27
C8H15O2PS
C 0.5044 0.5306 -3.2917
C 0.9217 1.4896 -2.2096
O 2.0530 1.9129 -2.1240
C -0.1564 1.9045 -1.2292
C 0.3995 2.5213 0.0386
S 1.3213 1.3305 1.0346
C -0.0400 0.4808 1.7875
O -1.1968 0.7886 1.5982
C 0.3916 -0.6776 2.6366
P 0.0780 -2.3544 1.8808
C 0.4974 -2.0486 0.1177
C -1.7502 -2.3260 1.7548
H 1.2670 0.4801 -4.0624
H -0.4542 0.8221 -3.7203
H 0.3731 -0.4575 -2.8469
H -0.8000 1.0549 -0.9972
H -0.7924 2.6305 -1.7475
H -0.4011 2.9112 0.6621
H 1.1068 3.3133 -0.1942
H -0.1707 -0.6562 3.5710
H 1.4547 -0.6111 2.8683
H -0.1026 -1.2495 -0.3207
H 0.3115 -2.9705 -0.4328
H 1.5524 -1.7978 0.0165
H -2.1849 -2.3911 2.7516
H -2.1183 -1.4252 1.2655
H -2.0648 -3.2054 1.1928

Harmonic vibrations (cm^-1): 28, 36, 48, 67, 90, 103, 130, 157, 178, 195, 218, 228, 257, 286, 297, 319, 368, 426, 471, 496, 564, 599, 661, 686, 706, 727, 746, 751, 793, 843, 845, 914, 924, 938, 972, 979, 1028, 1048, 1079, 1174, 1183, 1206, 1242, 1246, 1318, 1322, 1333, 1381, 1404, 1441, 1451, 1459, 1461, 1466, 1473, 1478, 1480, 1486, 1717, 1777, 3024, 3026, 3033, 3040, 3057, 3084, 3092, 3111, 3113, 3118, 3123, 3129, 3130, 3151, 3164
Zero-point energy: 137.4 kcal/mol
Entropy at 298.15 K (vibrations below 60 cm^-1 counted as 60): 528.2 J/(mol K)
Rotational constants (GHz): 1.072, 0.429, 0.373